## Conformers (calculated, isolated molecules, atoms numbered as in the SMILES, hydrogens last, ±0.4 kJ/mol)

### CSCC(=O)C(O)O

| conformer | shape | energy above the lowest (kJ/mol) |
| --- | --- | --- |
| 1 | C1-S2-C3-C4 68°; S2-C3-C4-O5 -98°; C3-C4-C6-O7 -171°; C4-C6-O7-H15 -21°; C4-C6-O8-H16 173°; hydrogen bond O7-H···O5 2.07 Å | 0.00 |
| 2 | C1-S2-C3-C4 -63°; S2-C3-C4-O5 107°; C3-C4-C6-O7 82°; C4-C6-O7-H15 -54°; C4-C6-O8-H16 -180° | 3.75 |
| 3 | C1-S2-C3-C4 -72°; S2-C3-C4-O5 89°; C3-C4-C6-O7 159°; C4-C6-O7-H15 11°; C4-C6-O8-H16 59°; hydrogen bond O7-H···O5 2.03 Å | 4.43 |
| 4 | C1-S2-C3-C4 96°; S2-C3-C4-O5 119°; C3-C4-C6-O7 -56°; C4-C6-O7-H15 -88°; C4-C6-O8-H16 1°; hydrogen bond O8-H···O5 1.97 Å | 9.36 |
| 5 | C1-S2-C3-C4 67°; S2-C3-C4-O5 -6°; C3-C4-C6-O7 -62°; C4-C6-O7-H15 -83°; C4-C6-O8-H16 7°; hydrogen bond O8-H···O5 1.98 Å | 12.13 |

### CSCC(=O)[C@H](O)c1ccc([N+](=O)[O-])cc1

| conformer | shape | energy above the lowest (kJ/mol) |
| --- | --- | --- |
| 1 | C1-S2-C3-C4 67°; S2-C3-C4-O5 -100°; C3-C4-C6-O7 -175°; C4-C6-O7-H23 1°; C4-C6-C8-C9 -97°; hydrogen bond O7-H···O5 1.96 Å | 0.00 |
| 2 | C1-S2-C3-C4 64°; S2-C3-C4-O5 -107°; C3-C4-C6-O7 -180°; C4-C6-O7-H23 4°; C4-C6-C8-C9 -96°; hydrogen bond O7-H···O5 1.96 Å | 0.04 |
| 3 | C1-S2-C3-C4 -71°; S2-C3-C4-O5 86°; C3-C4-C6-O7 179°; C4-C6-O7-H23 5°; C4-C6-C8-C9 -93°; hydrogen bond O7-H···O5 1.96 Å | 3.26 |

### C[Si](C)(C)[C@H](O)C(=O)CC(F)(F)F

| conformer | shape | energy above the lowest (kJ/mol) |
| --- | --- | --- |
| 1 | C1-Si2-C5-O6 -55°; Si2-C5-O6-H24 -116°; Si2-C5-C7-O8 105°; C5-C7-C9-C10 135°; C7-C9-C10-F11 -53°; hydrogen bond O6-H···O8 2.02 Å | 0.00 |
| 2 | C1-Si2-C5-O6 -56°; Si2-C5-O6-H24 -117°; Si2-C5-C7-O8 105°; C5-C7-C9-C10 -101°; C7-C9-C10-F11 59°; hydrogen bond O6-H···O8 2.03 Å | 1.41 |
| 3 | C1-Si2-C5-O6 -169°; Si2-C5-O6-H24 -118°; Si2-C5-C7-O8 107°; C5-C7-C9-C10 -59°; C7-C9-C10-F11 -49°; hydrogen bond O6-H···O8 1.98 Å | 1.62 |
| 4 | C1-Si2-C5-O6 -52°; Si2-C5-O6-H24 172°; Si2-C5-C7-O8 -73°; C5-C7-C9-C10 97°; C7-C9-C10-F11 63° | 8.05 |
| 5 | C1-Si2-C5-O6 -57°; Si2-C5-O6-H24 159°; Si2-C5-C7-O8 -77°; C5-C7-C9-C10 -163°; C7-C9-C10-F11 57° | 11.98 |